Computed tautomers (gas phase, 298.15 K, from a machine-learned potential, ±0.5 kcal/mol)

{"tautomer_a": "CC(O)=Nc1ncc(Cl)[nH]1", "tautomer_b": "CC(=O)Nc1nc(Cl)c[nH]1", "delta_h_a_to_b_kcal_per_mol": -6.3, "delta_g_a_to_b_kcal_per_mol": -7.0}
{"tautomer_a": "C=C(O)Nc1ncc(Cl)[nH]1", "tautomer_b": "CC(=O)Nc1nc(Cl)c[nH]1", "delta_h_a_to_b_kcal_per_mol": -29.1, "delta_g_a_to_b_kcal_per_mol": -29.0}
{"tautomer_a": "CC(O)=Nc1nc(Cl)c[nH]1", "tautomer_b": "CC(=O)Nc1nc(Cl)c[nH]1", "delta_h_a_to_b_kcal_per_mol": -4.5, "delta_g_a_to_b_kcal_per_mol": -5.3}
{"tautomer_a": "CC(=O)Nc1ncc(Cl)[nH]1", "tautomer_b": "CC(=O)Nc1nc(Cl)c[nH]1", "delta_h_a_to_b_kcal_per_mol": -2.0, "delta_g_a_to_b_kcal_per_mol": -1.9}
{"tautomer_a": "C=C(O)OC=C(O)C=CCOC", "tautomer_b": "COCC=CC(=O)COC(C)=O", "delta_h_a_to_b_kcal_per_mol": -32.8, "delta_g_a_to_b_kcal_per_mol": -33.2}
{"tautomer_a": "C=C(O)OCC(=O)C=CCOC", "tautomer_b": "COCC=CC(=O)COC(C)=O", "delta_h_a_to_b_kcal_per_mol": -27.4, "delta_g_a_to_b_kcal_per_mol": -27.7}
{"tautomer_a": "COCC=CC(O)=COC(C)=O", "tautomer_b": "COCC=CC(=O)COC(C)=O", "delta_h_a_to_b_kcal_per_mol": -6.9, "delta_g_a_to_b_kcal_per_mol": -6.5}